Calculated bond dissociation enthalpy by substituent (gas phase, 298.15 K, from a machine-learned potential, ±2 kJ/mol)

substituent: molecule | product | bond dissociation enthalpy (kJ/mol)
- methylthio: C=Cc1ccccc1SC | C=Cc1cc[c]cc1SC + [H] | 471
- tert-butyl: C=Cc1ccccc1C(C)(C)C | C=Cc1cc[c]cc1C(C)(C)C + [H] | 471
- amino: C=Cc1ccccc1N | C=Cc1cc[c]cc1N + [H] | 471
- hydroxy: C=Cc1ccccc1O | C=Cc1cc[c]cc1O + [H] | 471
- acetamido: C=Cc1ccccc1NC(C)=O | C=Cc1cc[c]cc1NC(C)=O + [H] | 472
- ethyl: C=Cc1ccccc1CC | C=Cc1cc[c]cc1CC + [H] | 472
- methyl: C=Cc1ccccc1C | C=Cc1cc[c]cc1C + [H] | 472
- aminomethyl: C=Cc1ccccc1CN | C=Cc1cc[c]cc1CN + [H] | 472
- phenyl: C=Cc1ccccc1-c1ccccc1 | C=Cc1cc[c]cc1-c1ccccc1 + [H] | 472
- hydroxymethyl: C=Cc1ccccc1CO | C=Cc1cc[c]cc1CO + [H] | 473
- H: styrene, C=Cc1ccccc1 | C=Cc1cc[c]cc1 + [H] | 473
- bromo: C=Cc1ccccc1Br | C=Cc1cc[c]cc1Br + [H] | 473
- ethynyl: C#Cc1ccccc1C=C | C#Cc1c[c]ccc1C=C + [H] | 474
- acetoxy: C=Cc1ccccc1OC(C)=O | C=Cc1cc[c]cc1OC(C)=O + [H] | 474
- methoxycarbonyl: C=Cc1ccccc1C(=O)OC | C=Cc1cc[c]cc1C(=O)OC + [H] | 474
- fluoro: C=Cc1ccccc1F | C=Cc1cc[c]cc1F + [H] | 474
- carboxy: C=Cc1ccccc1C(=O)O | C=Cc1cc[c]cc1C(=O)O + [H] | 474
- formyl: C=Cc1ccccc1C=O | C=Cc1cc[c]cc1C=O + [H] | 474
- methylsulfonyl: C=Cc1ccccc1S(C)(=O)=O | C=Cc1cc[c]cc1S(C)(=O)=O + [H] | 475
- trifluoromethyl: C=Cc1ccccc1C(F)(F)F | C=Cc1cc[c]cc1C(F)(F)F + [H] | 475

- bromo: O=C(CS)c1cccc(Br)c1 | O=[C]CS + Brc1c[c]ccc1 | 407
- chloro: O=C(CS)c1cccc(Cl)c1 | O=[C]CS + Clc1c[c]ccc1 | 408
- cyano: N#Cc1cccc(C(=O)CS)c1 | N#Cc1c[c]ccc1 + O=[C]CS | 408
- fluoro: O=C(CS)c1cccc(F)c1 | O=[C]CS + Fc1c[c]ccc1 | 408
- formyl: O=Cc1cccc(C(=O)CS)c1 | O=Cc1c[c]ccc1 + O=[C]CS | 408
- mercapto: O=C(CS)c1cccc(S)c1 | O=[C]CS + Sc1c[c]ccc1 | 409
- H: O=C(CS)c1ccccc1 | O=[C]CS + [c]1ccccc1 | 409
- hydroxymethyl: O=C(CS)c1cccc(CO)c1 | O=[C]CS + OCc1c[c]ccc1 | 409
- acetyl: CC(=O)c1cccc(C(=O)CS)c1 | CC(=O)c1c[c]ccc1 + O=[C]CS | 409
- methyl: Cc1cccc(C(=O)CS)c1 | Cc1c[c]ccc1 + O=[C]CS | 410
- isopropyl: CC(C)c1cccc(C(=O)CS)c1 | CC(C)c1c[c]ccc1 + O=[C]CS | 410
- methylthio: CSc1cccc(C(=O)CS)c1 | CSc1c[c]ccc1 + O=[C]CS | 410
- phenyl: O=C(CS)c1cccc(-c2ccccc2)c1 | O=[C]CS + [c]1cccc(-c2ccccc2)c1 | 411
- methylsulfonyl: CS(=O)(=O)c1cccc(C(=O)CS)c1 | CS(=O)(=O)c1c[c]ccc1 + O=[C]CS | 411
- carbamoyl: NC(=O)c1cccc(C(=O)CS)c1 | NC(=O)c1c[c]ccc1 + O=[C]CS | 411
- acetoxy: CC(=O)Oc1cccc(C(=O)CS)c1 | CC(=O)Oc1c[c]ccc1 + O=[C]CS | 411
- amino: Nc1cccc(C(=O)CS)c1 | Nc1c[c]ccc1 + O=[C]CS | 412
- acetamido: CC(=O)Nc1cccc(C(=O)CS)c1 | CC(=O)Nc1c[c]ccc1 + O=[C]CS | 412
- benzyl: O=C(CS)c1cccc(Cc2ccccc2)c1 | O=[C]CS + [c]1cccc(Cc2ccccc2)c1 | 412
- dimethylamino: CN(C)c1cccc(C(=O)CS)c1 | CN(C)c1c[c]ccc1 + O=[C]CS | 412

- tert-butyl: COc1cncc(C(C)(C)C)c1 | COc1[c]c(C(C)(C)C)cnc1 + [H] | 464
- dimethylamino: COc1cncc(N(C)C)c1 | COc1[c]c(N(C)C)cnc1 + [H] | 466
- vinyl: C=Cc1cncc(OC)c1 | C=Cc1[c]c(OC)cnc1 + [H] | 468
- H: 3-methoxypyridine, COc1cccnc1 | COc1[c]ccnc1 + [H] | 469
- methylthio: COc1cncc(SC)c1 | COc1[c]c(SC)cnc1 + [H] | 469
- phenyl: COc1cncc(-c2ccccc2)c1 | COc1[c]c(-c2ccccc2)cnc1 + [H] | 469
- carbamoyl: COc1cncc(C(N)=O)c1 | COc1[c]c(C(N)=O)cnc1 + [H] | 470
- acetamido: COc1cncc(NC(C)=O)c1 | COc1[c]c(NC(C)=O)cnc1 + [H] | 471
- aminomethyl: COc1cncc(CN)c1 | COc1[c]c(CN)cnc1 + [H] | 471
- hydroxymethyl: COc1cncc(CO)c1 | COc1[c]c(CO)cnc1 + [H] | 472
- acetyl: COc1cncc(C(C)=O)c1 | COc1[c]c(C(C)=O)cnc1 + [H] | 473
- methoxy: COc1cncc(OC)c1 | COc1[c]c(OC)cnc1 + [H] | 473
- amino: COc1cncc(N)c1 | COc1[c]c(N)cnc1 + [H] | 474
- bromo: COc1cncc(Br)c1 | COc1[c]c(Br)cnc1 + [H] | 475
- trifluoromethyl: COc1cncc(C(F)(F)F)c1 | COc1[c]c(C(F)(F)F)cnc1 + [H] | 476
- carboxy: COc1cncc(C(=O)O)c1 | COc1[c]c(C(=O)O)cnc1 + [H] | 477
- methylsulfonyl: COc1cncc(S(C)(=O)=O)c1 | COc1[c]c(S(C)(=O)=O)cnc1 + [H] | 477
- chloro: COc1cncc(Cl)c1 | COc1[c]c(Cl)cnc1 + [H] | 477
- formyl: COc1cncc(C=O)c1 | COc1[c]c(C=O)cnc1 + [H] | 479
- nitro: COc1cncc([N+](=O)[O-])c1 | COc1[c]c([N+](=O)[O-])cnc1 + [H] | 483